## Bond dissociation enthalpy by substituent, computed (isolated molecules, 298.15 K, machine-learned potential, ±0.6 kcal/mol)

| substituent | molecule | product | bond dissociation enthalpy (kcal/mol) |
| --- | --- | --- | --- |
| carboxy | CC(C)(C)c1cc(C(=O)O)ccn1 | CC(C)(C)c1cc(C(=O)O)[c]cn1 + [H] | 114.8 |
| mercapto | CC(C)(C)c1cc(S)ccn1 | CC(C)(C)c1cc(S)[c]cn1 + [H] | 113.8 |
| isopropyl | CC(C)c1ccnc(C(C)(C)C)c1 | CC(C)c1[c]cnc(C(C)(C)C)c1 + [H] | 113.0 |
| acetoxy | CC(=O)Oc1ccnc(C(C)(C)C)c1 | CC(=O)Oc1[c]cnc(C(C)(C)C)c1 + [H] | 114.3 |
| phenyl | CC(C)(C)c1cc(-c2ccccc2)ccn1 | CC(C)(C)c1cc(-c2ccccc2)[c]cn1 + [H] | 113.4 |

| substituent | molecule | product | bond dissociation enthalpy (kcal/mol) |
| --- | --- | --- | --- |
| H | CN(C)C(=O)Cc1ccc(C#N)cc1 | [CH3] + C[N]C(=O)Cc1ccc(C#N)cc1 | 88.6 |
| oxiranyl | CN(CC1CO1)C(=O)Cc1ccc(C#N)cc1 | [CH3] + N#Cc1ccc(CC(=O)[N]CC2CO2)cc1 | 91.7 |
| bromo | CN(CBr)C(=O)Cc1ccc(C#N)cc1 | [CH3] + N#Cc1ccc(CC(=O)[N]CBr)cc1 | 91.9 |
| cyano | CN(CC#N)C(=O)Cc1ccc(C#N)cc1 | [CH3] + N#CC[N]C(=O)Cc1ccc(C#N)cc1 | 91.4 |
| propynyl | CC#CCN(C)C(=O)Cc1ccc(C#N)cc1 | CC#CC[N]C(=O)Cc1ccc(C#N)cc1 + [CH3] | 90.0 |

| substituent | molecule | product | bond dissociation enthalpy (kcal/mol) |
| --- | --- | --- | --- |
| hydroxy | C=CCc1ccc(O)[nH]1 | C=CCc1[c]cc(O)[nH]1 + [H] | 119.2 |
| cyclopropyl | C=CCc1ccc(C2CC2)[nH]1 | C=CCc1[c]cc(C2CC2)[nH]1 + [H] | 119.1 |
| fluoro | C=CCc1ccc(F)[nH]1 | C=CCc1[c]cc(F)[nH]1 + [H] | 119.4 |
| 4-pyridyl | C=CCc1ccc(-c2ccncc2)[nH]1 | C=CCc1[c]cc(-c2ccncc2)[nH]1 + [H] | 119.6 |
| methylthio | C=CCc1ccc(SC)[nH]1 | C=CCc1[c]cc(SC)[nH]1 + [H] | 119.0 |